**Bond lengths and angles (calculated, gas phase, atoms numbered as in the SMILES, hydrogens last)**

**COc1ccc([C@@H](O)[C@@H](O)CC(C)(C)C)cc1**

| bond | length (Å) |
| --- | --- |
| C1-O2 | 1.414 |
| O2-C3 | 1.360 |
| C3:C4 | 1.391 |
| C4:C5 | 1.396 |
| C5:C6 | 1.387 |
| C6-C7 | 1.503 |
| C7-O8 | 1.413 |
| C7-C9 | 1.533 |
| C9-O10 | 1.433 |
| C9-C11 | 1.523 |
| C11-C12 | 1.535 |
| C12-C13 | 1.527 |
| C12-C14 | 1.527 |
| C12-C15 | 1.529 |
| C6:C16 | 1.398 |
| C16:C17 | 1.383 |
| C17:C3 | 1.397 |
| C1-H18 | 1.085 |
| C1-H19 | 1.091 |
| C1-H20 | 1.091 |
| C4-H21 | 1.079 |
| C5-H22 | 1.080 |
| C7-H23 | 1.100 |
| O8-H24 | 0.963 |
| C9-H25 | 1.094 |
| O10-H26 | 0.960 |
| C11-H27 | 1.091 |
| C11-H28 | 1.092 |
| C13-H29 | 1.091 |
| C13-H30 | 1.090 |
| C13-H31 | 1.090 |
| C14-H32 | 1.091 |
| C14-H33 | 1.091 |
| C14-H34 | 1.091 |
| C15-H35 | 1.091 |
| C15-H36 | 1.091 |
| C15-H37 | 1.092 |
| C16-H38 | 1.084 |
| C17-H39 | 1.080 |

| angle | value (degrees) |
| --- | --- |
| C1-O2-C3 | 116.8 |
| O2-C3-C4 | 124.5 |
| O2-C3-C17 | 115.7 |
| C4-C3-C17 | 119.7 |
| C3-C4-C5 | 119.7 |
| C4-C5-C6 | 121.1 |
| C5-C6-C7 | 121.9 |
| C5-C6-C16 | 118.4 |
| C7-C6-C16 | 119.6 |
| C6-C7-O8 | 110.0 |
| C6-C7-C9 | 111.7 |
| O8-C7-C9 | 110.1 |
| C7-C9-O10 | 108.6 |
| C7-C9-C11 | 113.3 |

**COc1ccc([C@@H](O)[C@H](O)CC(C)(C)C)cc1**

| bond | length (Å) |
| --- | --- |
| C1-O2 | 1.414 |
| O2-C3 | 1.358 |
| C3:C4 | 1.391 |
| C4:C5 | 1.396 |
| C5:C6 | 1.387 |
| C6-C7 | 1.504 |
| C7-O8 | 1.430 |
| C7-C9 | 1.527 |
| C9-O10 | 1.419 |
| C9-C11 | 1.521 |
| C11-C12 | 1.536 |
| C12-C13 | 1.527 |
| C12-C14 | 1.527 |
| C12-C15 | 1.528 |
| C6:C16 | 1.400 |
| C16:C17 | 1.382 |
| C17:C3 | 1.398 |
| C1-H18 | 1.091 |
| C1-H19 | 1.091 |
| C1-H20 | 1.085 |
| C4-H21 | 1.079 |
| C5-H22 | 1.083 |
| C7-H23 | 1.096 |
| O8-H24 | 0.959 |
| C9-H25 | 1.097 |
| O10-H26 | 0.962 |
| C11-H27 | 1.093 |
| C11-H28 | 1.093 |
| C13-H29 | 1.090 |
| C13-H30 | 1.089 |
| C13-H31 | 1.091 |
| C14-H32 | 1.092 |
| C14-H33 | 1.091 |
| C14-H34 | 1.091 |
| C15-H35 | 1.092 |
| C15-H36 | 1.090 |
| C15-H37 | 1.091 |
| C16-H38 | 1.082 |
| C17-H39 | 1.081 |

| angle | value (degrees) |
| --- | --- |
| C1-O2-C3 | 116.9 |
| O2-C3-C4 | 124.5 |
| O2-C3-C17 | 115.6 |
| C4-C3-C17 | 119.8 |
| C3-C4-C5 | 119.3 |
| C4-C5-C6 | 121.6 |
| C5-C6-C7 | 121.3 |
| C5-C6-C16 | 118.3 |
| C7-C6-C16 | 120.3 |
| C6-C7-O8 | 111.6 |
| C6-C7-C9 | 112.4 |
| O8-C7-C9 | 104.7 |
| C7-C9-O10 | 109.7 |
| C7-C9-C11 | 112.4 |

**COc1ccc([C@@H](O)[C@@H](O)CSC)cc1**

| bond | length (Å) |
| --- | --- |
| C1-O2 | 1.414 |
| O2-C3 | 1.360 |
| C3:C4 | 1.391 |
| C4:C5 | 1.396 |
| C5:C6 | 1.387 |
| C6-C7 | 1.503 |
| C7-O8 | 1.412 |
| C7-C9 | 1.533 |
| C9-O10 | 1.417 |
| C9-C11 | 1.523 |
| C11-S12 | 1.805 |
| S12-C13 | 1.802 |
| C6:C14 | 1.398 |
| C14:C15 | 1.383 |
| C15:C3 | 1.397 |
| C1-H16 | 1.085 |
| C1-H17 | 1.091 |
| C1-H18 | 1.091 |
| C4-H19 | 1.079 |
| C5-H20 | 1.080 |
| C7-H21 | 1.096 |
| O8-H22 | 0.963 |
| C9-H23 | 1.096 |
| O10-H24 | 0.967 |
| C11-H25 | 1.089 |
| C11-H26 | 1.090 |
| C13-H27 | 1.087 |
| C13-H28 | 1.087 |
| C13-H29 | 1.088 |
| C14-H30 | 1.083 |
| C15-H31 | 1.080 |

| angle | value (degrees) |
| --- | --- |
| C1-O2-C3 | 116.8 |
| O2-C3-C4 | 124.6 |
| O2-C3-C15 | 115.7 |
| C4-C3-C15 | 119.7 |
| C3-C4-C5 | 119.7 |
| C4-C5-C6 | 121.1 |
| C5-C6-C7 | 121.7 |
| C5-C6-C14 | 118.5 |
| C7-C6-C14 | 119.7 |
| C6-C7-O8 | 109.8 |
| C6-C7-C9 | 111.6 |
| O8-C7-C9 | 109.7 |
| C7-C9-O10 | 105.4 |
| C7-C9-C11 | 112.2 |

**COc1ccc([C@@H](O)[C@@H](O)C[SiH3])cc1**

| bond | length (Å) |
| --- | --- |
| C1-O2 | 1.414 |
| O2-C3 | 1.358 |
| C3:C4 | 1.395 |
| C4:C5 | 1.384 |
| C5:C6 | 1.397 |
| C6-C7 | 1.504 |
| C7-O8 | 1.429 |
| C7-C9 | 1.531 |
| C9-O10 | 1.418 |
| C9-C11 | 1.515 |
| C11-Si12 | 1.878 |
| C6:C13 | 1.391 |
| C13:C14 | 1.393 |
| C14:C3 | 1.393 |
| C1-H15 | 1.091 |
| C1-H16 | 1.091 |
| C1-H17 | 1.084 |
| C4-H18 | 1.080 |
| C5-H19 | 1.083 |
| C7-H20 | 1.096 |
| O8-H21 | 0.959 |
| C9-H22 | 1.097 |
| O10-H23 | 0.962 |
| C11-H24 | 1.092 |
| C11-H25 | 1.093 |
| Si12-H26 | 1.478 |
| Si12-H27 | 1.472 |
| Si12-H28 | 1.479 |
| C13-H29 | 1.080 |
| C14-H30 | 1.079 |

| angle | value (degrees) |
| --- | --- |
| C1-O2-C3 | 116.9 |
| O2-C3-C4 | 115.8 |
| O2-C3-C14 | 124.4 |
| C4-C3-C14 | 119.7 |
| C3-C4-C5 | 119.8 |
| C4-C5-C6 | 121.3 |
| C5-C6-C7 | 120.0 |
| C5-C6-C13 | 118.2 |
| C7-C6-C13 | 121.8 |
| C6-C7-O8 | 112.3 |
| C6-C7-C9 | 114.8 |
| O8-C7-C9 | 104.2 |
| C7-C9-O10 | 110.6 |
| C7-C9-C11 | 113.9 |

**COc1ccc(C[C@@H](O)[C@@H](O)C2CCC2)cc1**

| bond | length (Å) |
| --- | --- |
| C1-O2 | 1.414 |
| O2-C3 | 1.359 |
| C3:C4 | 1.390 |
| C4:C5 | 1.398 |
| C5:C6 | 1.389 |
| C6-C7 | 1.504 |
| C7-C8 | 1.528 |
| C8-O9 | 1.426 |
| C8-C10 | 1.525 |
| C10-O11 | 1.418 |
| C10-C12 | 1.511 |
| C12-C13 | 1.547 |
| C13-C14 | 1.546 |
| C14-C15 | 1.546 |
| C6:C16 | 1.401 |
| C16:C17 | 1.382 |
| C17:C3 | 1.398 |
| C15-C12 | 1.551 |
| C1-H18 | 1.084 |
| C1-H19 | 1.091 |
| C1-H20 | 1.091 |
| C4-H21 | 1.079 |
| C5-H22 | 1.083 |
| C7-H23 | 1.090 |
| C7-H24 | 1.091 |
| C8-H25 | 1.095 |
| O9-H26 | 0.962 |
| C10-H27 | 1.099 |
| O11-H28 | 0.962 |
| C12-H29 | 1.089 |
| C13-H30 | 1.088 |
| C13-H31 | 1.087 |
| C14-H32 | 1.088 |
| C14-H33 | 1.087 |
| C15-H34 | 1.089 |
| C15-H35 | 1.089 |
| C16-H36 | 1.083 |
| C17-H37 | 1.081 |

| angle | value (degrees) |
| --- | --- |
| C1-O2-C3 | 116.9 |
| O2-C3-C4 | 124.7 |
| O2-C3-C17 | 115.7 |
| C4-C3-C17 | 119.7 |
| C3-C4-C5 | 119.4 |
| C4-C5-C6 | 121.8 |
| C5-C6-C7 | 121.5 |
| C5-C6-C16 | 117.8 |
| C7-C6-C16 | 120.7 |
| C6-C7-C8 | 111.2 |
| C7-C8-O9 | 111.1 |
| C7-C8-C10 | 113.9 |
| O9-C8-C10 | 104.5 |
| C8-C10-O11 | 110.0 |

**COc1ccc(C[C@@H](O)[C@@H](O)CC(C)=O)cc1**

| bond | length (Å) |
| --- | --- |
| C1-O2 | 1.414 |
| O2-C3 | 1.358 |
| C3:C4 | 1.395 |
| C4:C5 | 1.386 |
| C5:C6 | 1.399 |
| C6-C7 | 1.503 |
| C7-C8 | 1.527 |
| C8-O9 | 1.414 |
| C8-C10 | 1.540 |
| C10-O11 | 1.422 |
| C10-C12 | 1.526 |
| C12-C13 | 1.514 |
| C13-C14 | 1.498 |
| C13=O15 | 1.218 |
| C6:C16 | 1.392 |
| C16:C17 | 1.393 |
| C17:C3 | 1.393 |
| C1-H18 | 1.091 |
| C1-H19 | 1.091 |
| C1-H20 | 1.084 |
| C4-H21 | 1.080 |
| C5-H22 | 1.083 |
| C7-H23 | 1.092 |
| C7-H24 | 1.090 |
| C8-H25 | 1.096 |
| O9-H26 | 0.967 |
| C10-H27 | 1.096 |
| O11-H28 | 0.962 |
| C12-H29 | 1.089 |
| C12-H30 | 1.088 |
| C14-H31 | 1.091 |
| C14-H32 | 1.090 |
| C14-H33 | 1.085 |
| C16-H34 | 1.083 |
| C17-H35 | 1.079 |

| angle | value (degrees) |
| --- | --- |
| C1-O2-C3 | 116.9 |
| O2-C3-C4 | 115.9 |
| O2-C3-C17 | 124.5 |
| C4-C3-C17 | 119.6 |
| C3-C4-C5 | 120.0 |
| C4-C5-C6 | 121.4 |
| C5-C6-C7 | 121.5 |
| C5-C6-C16 | 117.6 |
| C7-C6-C16 | 120.8 |
| C6-C7-C8 | 114.2 |
| C7-C8-O9 | 105.9 |
| C7-C8-C10 | 112.4 |
| O9-C8-C10 | 111.7 |
| C8-C10-O11 | 111.3 |